## Reaction energies (calculated, gas phase, 298.15 K, machine-learned potential, ±0.7 kcal/mol)

{"reaction": "N#CCC(C=O)CCC1CC1 + C#N -> N#CCC(CCC1CC1)C(O)C#N", "heat_of_reaction_kcal_per_mol": -12.9}
{"reaction": "N#CCC(C=O)CCC1CC1 + ClCl -> N#CCC(C=O)C(Cl)CC1CC1 + Cl", "heat_of_reaction_kcal_per_mol": -30.2}
{"reaction": "Cc1cccc(O)c1Br + O[N+](=O)[O-] -> Cc1c([N+](=O)[O-])ccc(O)c1Br + O", "heat_of_reaction_kcal_per_mol": -26.5}
{"reaction": "Cc1cccc(O)c1Br + ClCl -> Cc1ccc(Cl)c(O)c1Br + Cl", "heat_of_reaction_kcal_per_mol": -27.0}
{"reaction": "CSC1CCC(S)C1 + ClCl -> SC1CCC(SCCl)C1 + Cl", "heat_of_reaction_kcal_per_mol": -27.4}
{"reaction": "CSC1CCC(S)C1 + OO -> CS(=O)C1CCC(S)C1 + O", "heat_of_reaction_kcal_per_mol": -54.9}
{"reaction": "N#CCCC(CC(=O)O)=NO + C -> CCC(CCC#N)=NO + O=CO", "heat_of_reaction_kcal_per_mol": 9.0}
{"reaction": "N#CCCC(CC(=O)O)=NO + CO -> COC(=O)CC(CCC#N)=NO + O", "heat_of_reaction_kcal_per_mol": -5.1}
{"reaction": "C=C(C)C1=CCCC1SC + OO -> C=C(C)C1=CCCC1S(C)=O + O", "heat_of_reaction_kcal_per_mol": -53.1}
{"reaction": "C=C(C)C1=CCCC1SC + [H][H] -> CSC1CCC=C1C(C)C", "heat_of_reaction_kcal_per_mol": -25.9}
{"reaction": "CC(=O)c1nc(C(=O)O)cs1 + CN -> CN=C(C)c1nc(C(=O)O)cs1 + O", "heat_of_reaction_kcal_per_mol": -3.6}
{"reaction": "CC(=O)c1nc(C(=O)O)cs1 + O -> CC(O)(O)c1nc(C(=O)O)cs1", "heat_of_reaction_kcal_per_mol": -2.8}